# Computed electron affinities of radicals (gas phase, 298.15 K, machine-learned potential, ±3 kJ/mol)

| radical | anion | electron affinity (kJ/mol) |
| --- | --- | --- |
| N#C[CH]Cc1ccncc1 | N#C[CH-]Cc1ccncc1 | 176.7 |
| C#Cn1nc(C(=O)OC)c(CCNc2nc(Cl)no2)c1[NH] | C#Cn1nc(C(=O)OC)c(CCNc2nc(Cl)no2)c1[NH-] | 285.2 |
| C#Cn1nc(C(=O)OC)c(CC[N]c2nc(Cl)no2)c1N | C#Cn1nc(C(=O)OC)c(CC[N-]c2nc(Cl)no2)c1N | 335.5 |
| [C]#Cn1nc(C(=O)OC)c(CCNc2nc(Cl)no2)c1N | [C-]#Cn1nc(C(=O)OC)c(CCNc2nc(Cl)no2)c1N | 367.2 |